**Computed conformers of O=C(O)[C@H](CCl)C[C@@H]1CO1 (isolated molecules, atoms numbered as in the SMILES, hydrogens last, from a machine-learned potential, ±0.4 kJ/mol)**

{"conformer": "1", "shape": "O1-C2-O3-H11 -1°; O1-C2-C4-C5 132°; C2-C4-C5-Cl6 -66°; C2-C4-C7-C8 179°; C4-C7-C8-C9 130°", "energy_above_the_lowest_kj_per_mol": 0.00}
{"conformer": "2", "shape": "O1-C2-O3-H11 0°; O1-C2-C4-C5 37°; C2-C4-C5-Cl6 69°; C2-C4-C7-C8 69°; C4-C7-C8-C9 150°", "energy_above_the_lowest_kj_per_mol": 2.14}
{"conformer": "3", "shape": "O1-C2-O3-H11 0°; O1-C2-C4-C5 -25°; C2-C4-C5-Cl6 -74°; C2-C4-C7-C8 178°; C4-C7-C8-C9 130°", "energy_above_the_lowest_kj_per_mol": 2.35}
{"conformer": "4", "shape": "O1-C2-O3-H11 179°; O1-C2-C4-C5 -1°; C2-C4-C5-Cl6 172°; C2-C4-C7-C8 -99°; C4-C7-C8-C9 128°; hydrogen bond O3-H···O10 1.76 Å", "energy_above_the_lowest_kj_per_mol": 2.46}
{"conformer": "5", "shape": "O1-C2-O3-H11 -1°; O1-C2-C4-C5 4°; C2-C4-C5-Cl6 169°; C2-C4-C7-C8 56°; C4-C7-C8-C9 145°", "energy_above_the_lowest_kj_per_mol": 2.49}